## Enthalpies of isomers (computed, gas phase, 298.15 K, from a machine-learned potential, ±0.3 kcal/mol)

### C17H26F3NO3

| isomer | relative enthalpy (kcal/mol) |
| --- | --- |
| C#CCC(C)(C)[C@H]1CCC[C@@H](OC(F)(F)F)[C@H]2CO[C@H](OC)N[C@H]21 | 5.5 |
| C#CCC(C)(C)[C@H]1CCC[C@H](OC(F)(F)F)[C@H]2CO[C@@H](OC)N[C@H]21 | 2.3 |
| C#CCC(C)(C)[C@H]1CCC[C@H](OC(F)(F)F)[C@@H]2CO[C@@H](OC)N[C@@H]21 | 0.5 |
| C#CCC(C)(C)[C@H]1CCC[C@H](OC(F)(F)F)[C@H]2CO[C@H](OC)N[C@H]21 | 0.0 |

### C9H9NO3S

| isomer | relative enthalpy (kcal/mol) |
| --- | --- |
| O=C(COc1ccccc1)O/N=C/S | 3.7 |
| O=C(COc1ccccc1)O/N=C\S | 0.0 |

### C11H23NO2

| isomer | relative enthalpy (kcal/mol) |
| --- | --- |
| CC[C@H]1C[C@](O)(N(C)C)CC[C@H]1OC | 3.7 |
| CC[C@H]1C[C@@](O)(N(C)C)CC[C@@H]1OC | 1.4 |
| CC[C@H]1C[C@](O)(N(C)C)CC[C@@H]1OC | 1.0 |
| CC[C@H]1C[C@@](O)(N(C)C)CC[C@H]1OC | 0.0 |

### C11H9F3O3

| isomer | relative enthalpy (kcal/mol) |
| --- | --- |
| O=C(O)/C=C\[C@H](O)c1ccc(C(F)(F)F)cc1 | 0.2 |
| O=C(O)/C=C/[C@H](O)c1ccc(C(F)(F)F)cc1 | 0.0 |